**Reaction thermochemistry, calculated (gas phase, 298.15 K, machine-learned potential, ±3 kJ/mol)**

reaction	type	reaction enthalpy (kJ/mol)	Gibbs energy of reaction (kJ/mol)
N#CCC(=N)CC(N)=O + water, O = ammonia, N + N#CCC(=N)CC(=O)O	hydrolysis of the C(=O)-N bond	12.7	14.2
N#CCC(=N)CC(N)=O + methane, C = CCC(=N)CC#N + formamide, NC=O	exchange of groups with methane	39.3	29.4
N#CCCC(=N)C1CO1 + methane, C = acetonitrile, CC#N + CCC(=N)C1CO1	exchange of groups with methane	12.1	6.7
N#CCCC(=N)C1CO1 + methane, C = hydrogen cyanide, C#N + CCCC(=N)C1CO1	exchange of groups with methane	43.9	43.6
N=C(Br)CC(N)=O + hydrogen chloride, Cl = N=C(Cl)CC(N)=O + hydrogen bromide, Br	exchange of bromine for chlorine	12.8	11.8
N=C(Br)CC(N)=O + methane, C = CCC(=N)Br + formamide, NC=O	exchange of groups with methane	27.1	17.1
N=C(C=O)CB(O)O + methanol, CO = COC(O)C(=N)CB(O)O	addition of methanol to the carbonyl group	-52.5	0.2
N=C(C=O)CB(O)O + hydrogen cyanide, C#N = N#CC(O)C(=N)CB(O)O	addition of hydrogen cyanide to the carbonyl group	-68.6	-21.0